**Calculated enthalpies of isomers of C12H15N (isolated molecules, 298.15 K, ±1 kJ/mol)**

isomer	relative enthalpy (kJ/mol)
C=CCN/C=C/c1ccc(C)cc1	0.0
C=CCN/C=C\c1ccc(C)cc1	0.9